Bond dissociation enthalpy by substituent, computed (gas phase, 298.15 K, from a machine-learned potential, ±2 kJ/mol)

| substituent | molecule | product | bond dissociation enthalpy (kJ/mol) |
| --- | --- | --- | --- |
| methoxy | C=Cc1cc2ccc(OC)cc2o1 | C=Cc1cc2[c]cc(OC)cc2o1 + [H] | 474.5 |
| carbamoyl | C=Cc1cc2ccc(C(N)=O)cc2o1 | C=Cc1cc2[c]cc(C(N)=O)cc2o1 + [H] | 475.4 |
| acetoxy | C=Cc1cc2ccc(OC(C)=O)cc2o1 | C=Cc1cc2[c]cc(OC(C)=O)cc2o1 + [H] | 475.9 |
| fluoro | C=Cc1cc2ccc(F)cc2o1 | C=Cc1cc2[c]cc(F)cc2o1 + [H] | 476.1 |
| methylsulfonyl | C=Cc1cc2ccc(S(C)(=O)=O)cc2o1 | C=Cc1cc2[c]cc(S(C)(=O)=O)cc2o1 + [H] | 476.7 |

| substituent | molecule | product | bond dissociation enthalpy (kJ/mol) |
| --- | --- | --- | --- |
| ethynyl | C#CCOC(=O)CCc1ccccc1 | C#C[CH2] + [O]C(=O)CCc1ccccc1 | 313.4 |
| methylthio | CSCOC(=O)CCc1ccccc1 | [CH2]SC + [O]C(=O)CCc1ccccc1 | 346.0 |
| H | COC(=O)CCc1ccccc1 | [CH3] + [O]C(=O)CCc1ccccc1 | 367.8 |
| amino | NCOC(=O)CCc1ccccc1 | [CH2]N + [O]C(=O)CCc1ccccc1 | 373.7 |
| methylsulfonyl | CS(=O)(=O)COC(=O)CCc1ccccc1 | [CH2]S(C)(=O)=O + [O]C(=O)CCc1ccccc1 | 377.7 |

| substituent | molecule | product | bond dissociation enthalpy (kJ/mol) |
| --- | --- | --- | --- |
| ethyl | CCC1=CC(S)C1 | CCC1=[C]C(S)C1 + [H] | 471.5 |
| formyl | O=CC1=CC(S)C1 | O=CC1=[C]C(S)C1 + [H] | 472.0 |
| difluoromethyl | FC(F)C1=CC(S)C1 | FC(F)C1=[C]C(S)C1 + [H] | 473.7 |
| 2-furyl | SC1C=C(c2ccco2)C1 | SC1[C]=C(c2ccco2)C1 + [H] | 476.9 |
| trifluoromethoxy | FC(F)(F)OC1=CC(S)C1 | FC(F)(F)OC1=[C]C(S)C1 + [H] | 487.0 |